## Tautomeric equilibria, calculated (isolated molecules, 298.15 K, ±1.7 kJ/mol)

tautomer A: tautomer B, ΔH (A to B) (kJ/mol), ΔG (A to B) (kJ/mol)
CC1CCCC(=CO)C1: CC1CCCC(C=O)C1, -32, -33
NC1CCCC(=CO)C1: NC1CCCC(C=O)C1, -32, -33
OC=C1CCCC(F)C1: O=CC1CCCC(F)C1, -33, -33